# Bonds broken and formed, computed (isolated molecules, 298.15 K, bond dissociation enthalpies in kcal/mol, ±0.5 kcal/mol)

C#CN1CCOC(C(C)=O)C1 + O -> C#CN1CCOC(O)C1 + CC=O
Broken: C-C in C#CN1CCOC(C(C)=O)C1 81.0, O-H in O 118.6
Formed: C-O in C#CN1CCOC(O)C1 99.8, C-H in CC=O 89.1
ΔH = 199.6 - 188.9 = 10.7 kcal/mol